A distorted molecule: calculated positions (bohr) and forces (hartree/bohr, ±0.00018); atoms in the order of the SMILES, hydrogens last

C1=CC1

Energy above the relaxed shape: 0.1158 hartree

7
positions, forces
C 0.890 1.098 0.467 0.0427 0.3087 0.2890
C -1.522 0.476 0.841 0.0782 0.0226 -0.0245
C 0.354 -0.634 -0.856 -0.0374 -0.3422 -0.1620
H 2.150 2.330 1.687 -0.0063 -0.0194 -0.0327
H -3.390 0.364 1.112 -0.0574 0.0002 0.0164
H 1.138 -2.682 -0.346 -0.0125 0.0276 -0.0123
H 0.404 -0.485 -2.751 -0.0073 0.0025 -0.0739

Bond to hydrogen, length, relaxed length, force on H away from its neighbour:
C1–H4 2.143 2.026 -0.0335
C2–H5 1.891 2.027 0.0590
C3–H6 2.251 2.050 -0.0322
C3–H7 1.902 2.050 0.0737